Distorted molecules: calculated positions (Å) and forces (kcal/mol/Å, ±0.2); atoms in the order of the SMILES, hydrogens last

**F[C@@H](S)CCCl**

Energy above the relaxed shape: 23.3 kcal/mol

atom x y z Fx Fy Fz
F1 -0.540 0.275 1.684 2.1 0.2 0.7
C2 0.490 0.301 0.752 -1.3 0.7 1.4
S3 2.018 -0.307 1.477 -0.1 -0.5 -0.4
C4 0.099 -0.579 -0.416 -5.6 0.3 4.8
C5 -1.214 -0.158 -1.040 -65.5 9.2 60.1
Cl6 -1.088 1.462 -1.787 -1.1 -3.7 2.7
H7 0.610 1.338 0.448 0.0 -0.3 0.0
H8 2.249 0.770 2.232 0.1 0.2 0.1
H9 0.893 -0.556 -1.162 -0.6 0.8 -1.0
H10 -0.005 -1.607 -0.058 -0.1 0.4 -0.3
H11 -2.242 -0.082 -0.076 77.0 -8.1 -72.1
H12 -1.506 -0.841 -1.831 -5.0 0.5 4.0

Bond to hydrogen, length, relaxed length, force on H away from its neighbour:
C2–H7 1.087 1.087 -0.3
S3–H8 1.335 1.335 0.2
C4–H9 1.090 1.090 0.3
C4–H10 1.094 1.094 -0.5
C5–H11 1.411 1.086 -105.8
C5–H12 1.085 1.085 -1.9

**COC(=O)C(=O)Cc1ccccc1**

Energy above the relaxed shape: 9.6 kcal/mol

atom x y z Fx Fy Fz
C1 -1.664 -3.077 1.498 25.1 -11.9 33.6
O2 -0.464 -2.313 1.617 22.0 22.7 1.0
C3 -0.593 -0.989 1.686 -110.4 8.8 -17.7
O4 -1.726 -0.412 1.659 82.3 -36.2 4.4
C5 0.691 -0.228 1.779 -13.3 28.5 11.5
O6 1.638 -0.739 2.290 27.5 -11.8 5.7
C7 0.619 1.225 1.342 2.9 1.7 -15.8
C8 0.599 1.234 -0.179 -45.6 -7.2 3.9
C9 1.730 0.945 -0.896 24.2 5.7 5.2
C10 1.692 0.934 -2.268 22.9 -4.8 -42.5
C11 0.503 1.126 -2.975 3.1 2.8 -4.4
C12 -0.671 1.369 -2.277 14.7 -3.3 34.9
C13 -0.630 1.385 -0.873 39.6 2.6 -10.9
H14 -2.144 -2.837 0.599 -20.0 7.1 -26.5
H15 -2.266 -2.880 2.374 -9.2 -0.6 -1.7
H16 -1.296 -4.104 1.512 -6.8 3.2 -2.5
H17 1.526 1.738 1.673 -5.5 -3.8 5.0
H18 -0.290 1.716 1.715 8.5 -6.5 1.1
H19 2.679 0.802 -0.383 -3.8 -0.2 -1.4
H20 2.643 0.805 -2.848 -24.0 -0.4 15.4
H21 0.496 1.117 -4.063 2.1 0.2 5.7
H22 -1.600 1.583 -2.735 -14.5 -0.4 -14.8
H23 -1.497 1.568 -0.304 -22.0 3.7 11.0

Bond to hydrogen, length, relaxed length, force on H away from its neighbour:
C1–H14 1.047 1.086 33.6
C1–H15 1.081 1.086 3.6
C1–H16 1.091 1.082 -5.3
C7–H17 1.093 1.088 -4.8
C7–H18 1.098 1.089 -9.6
C9–H19 1.088 1.083 -3.9
C10–H20 1.121 1.081 -28.3
C11–H21 1.088 1.080 -5.7
C12–H22 1.058 1.081 19.1
C13–H23 1.053 1.081 24.7

**CS[C@@H]1N[C@@H]1N(C)C**

Energy above the relaxed shape: 57.9 kcal/mol

atom x y z Fx Fy Fz
C1 2.006 -2.630 -1.243 81.0 101.8 10.1
S2 1.659 -0.786 -0.689 4.3 -37.5 -20.2
C3 0.228 -1.160 0.262 -10.4 -61.6 20.7
N4 -1.166 -1.082 -0.350 2.3 -72.5 98.7
C5 -0.760 -0.123 0.589 8.2 -9.4 47.8
N6 -0.452 1.143 0.054 -76.7 45.8 28.3
C7 0.218 2.018 1.011 77.3 -163.2 60.4
C8 -1.808 1.716 -0.118 -13.0 102.0 -10.8
H9 1.236 -2.997 -1.805 -40.1 -24.3 -26.7
H10 2.333 -3.075 -0.359 -8.0 -29.8 32.1
H11 2.994 -2.474 -1.774 -31.9 -7.6 -2.2
H12 0.405 -2.125 0.897 -15.0 47.7 -22.3
H13 -1.105 -0.779 -1.222 11.1 42.9 -110.3
H14 -1.345 -0.165 1.564 19.8 5.1 -23.6
H15 0.443 2.832 0.561 28.3 129.5 -68.6
H16 -0.092 2.251 2.069 -11.9 -20.2 -24.0
H17 1.289 1.406 1.021 -50.8 42.5 19.0
H18 -1.733 2.823 -0.512 8.4 -47.2 -2.7
H19 -2.448 1.183 -0.827 3.7 -2.4 11.7
H20 -2.345 2.091 0.835 13.6 -41.2 -17.3

Bond to hydrogen, length, relaxed length, force on H away from its neighbour:
C1–H9 1.021 1.087 53.6
C1–H10 1.042 1.088 37.4
C1–H11 1.132 1.088 -27.8
C3–H12 1.169 1.083 -53.8
N4–H13 0.925 1.018 118.7
C5–H14 1.138 1.092 -30.6
C7–H15 0.957 1.089 149.1
C7–H16 1.127 1.099 -23.4
C7–H17 1.234 1.088 -65.0
C8–H18 1.177 1.088 -42.9
C8–H19 1.094 1.088 -8.6
C8–H20 1.156 1.100 -33.9